Calculated reaction enthalpies from bond strengths (gas phase, 298.15 K, bond dissociation enthalpies in kJ/mol, ±2 kJ/mol):

CC(=O)c1cocc1C + CCl → C + CC(=O)c1c(C)coc1Cl; broken H-C in CC(=O)c1cocc1C 497, C-Cl in CCl 350; formed H-C in C 438, C-Cl in CC(=O)c1c(C)coc1Cl 417; ΔH 847 - 855 = -8 kJ/mol